## Isomers, calculated (gas phase, 298.15 K)

### C11H12O3 (±0.2 kcal/mol)

isomer: relative enthalpy (kcal/mol)
O=C(O)[C@H]1C[C@@H](c2ccccc2)CO1: 0.5
O=C(O)[C@H]1C[C@H](c2ccccc2)CO1: 0.0

### C11H9N5O3 (±0.8 kcal/mol)

O=[N+]([O-])c1nnc(/C=N/O)cc1Cc1ccncc1: 139.8
C[C@](O)(Nc1cc(C#N)ccc1C=O)c1nnon1: 75.0
O=C(CCO)n1nncc1C#Cc1nccnc1O: 74.1
O=C(Nc1cncc(O)c1)[C@H]1COc2nnncc21: 58.1
NC(=O)c1ncnc(C(=O)Oc2ccccc2N)n1: 0.0

### C7H17N2O2P (±0.2 kcal/mol)

CP(C)[C@H]1CC[C@@H](NO)ONC1: 0.2
CP(C)[C@H]1CC[C@H](NO)ONC1: 0.0